A relaxed molecule, computed positions (Å). Atoms in the order of the SMILES, hydrogens last

# Nc1ccc([C@@H]2CN=NN2)cc1

Bonds of each atom but hydrogen, with their lengths:
N1: C2 1.395, H13 1.007, H14 1.006
C2: N1 1.395, C3 1.398, C12 1.395
C3: C2 1.398, C4 1.386, H15 1.082
C4: C3 1.386, C5 1.397, H16 1.083
C5: C4 1.397, C6 1.506, C11 1.392
C6: C5 1.506, C7 1.534, N10 1.469, H17 1.088
C7: C6 1.534, N8 1.480, H18 1.087, H19 1.091
N8: C7 1.480, N9 1.245
N9: N8 1.245, N10 1.386
N10: C6 1.469, N9 1.386, H20 1.010
C11: C5 1.392, C12 1.389, H21 1.082
C12: C2 1.395, C11 1.389, H22 1.082

Angles: N1–C2–C3 121°, N1–C2–C12 121°, C3–C2–C12 119°, C2–C3–C4 121°, C3–C4–C5 121°, C4–C5–C6 121°, C4–C5–C11 118°, C6–C5–C11 121°, C5–C6–C7 115°, C5–C6–N10 114°, C7–C6–N10 98°, C6–C7–N8 104°, C7–N8–N9 110°, N8–N9–N10 112°, C6–N10–N9 109°, C5–C11–C12 121°, C2–C12–C11 120°

22
Nc1ccc([C@@H]2CN=NN2)cc1
N 1.965 0.125 -3.276
C 1.323 0.144 -2.038
C 0.079 -0.473 -1.873
C -0.588 -0.403 -0.660
C -0.040 0.288 0.423
C -0.750 0.354 1.750
C -0.971 -1.002 2.432
N -2.370 -1.357 2.106
N -2.963 -0.357 1.662
N -2.155 0.769 1.648
C 1.196 0.905 0.251
C 1.873 0.838 -0.960
H 2.963 0.249 -3.226
H 1.722 -0.658 -3.859
H -0.366 -1.008 -2.702
H -1.549 -0.892 -0.560
H -0.221 1.038 2.410
H -0.305 -1.786 2.081
H -0.899 -0.931 3.518
H -2.408 1.370 0.877
H 1.639 1.451 1.074
H 2.828 1.334 -1.076